Bond strengths (calculated, gas phase, 298.15 K, from a machine-learned potential, ±0.5 kcal/mol)

C=CCc1ccc(OC)cc1:

| bond | radicals formed | bond dissociation enthalpy (kcal/mol) |
| --- | --- | --- |
| C-C | [CH]=C (vinyl radical) + [CH2]c1ccc(OC)cc1 | 87.9 |
| C-C | [CH2]C=C (allyl radical) + COc1cc[c]cc1 | 88.9 |
| C-O | C=CCc1cc[c]cc1 + C[O] (methoxy radical) | 101.6 |
| C-O | C=CCc1ccc([O])cc1 + [CH3] (methyl radical) | 63.9 |
| C-H | [CH]=CCc1ccc(OC)cc1 + [H] (hydrogen atom) | 111.3 |
| C-H | C=[C]Cc1ccc(OC)cc1 + [H] (hydrogen atom) | 107.7 |
| C-H | C=C[CH]c1ccc(OC)cc1 + [H] (hydrogen atom) | 77.9 |
| C-H | C=CCc1[c]cc(OC)cc1 + [H] (hydrogen atom) | 112.5 |
| C-H | C=CCc1c[c]c(OC)cc1 + [H] (hydrogen atom) | 112.4 |
| C-H | [CH2]Oc1ccc(CC=C)cc1 + [H] (hydrogen atom) | 97.5 |

CCCN(C)C(=O)C[N+](=O)[O-]:

| bond | radicals formed | bond dissociation enthalpy (kcal/mol) |
| --- | --- | --- |
| C-C | [CH3] (methyl radical) + [CH2]CN(C)C(=O)C[N+](=O)[O-] | 90.8 |
| C-C | [CH2]C (ethyl radical) + [CH2]N(C)C(=O)C[N+](=O)[O-] | 83.2 |
| C-N | [CH2]CC + C[N]C(=O)C[N+](=O)[O-] | 91.8 |
| C-N | CCC[N]C(=O)C[N+](=O)[O-] + [CH3] (methyl radical) | 89.1 |
| C-N | CCC[N]C + O=[C]C[N+](=O)[O-] | 93.3 |
| C-C | CCCN(C)[C]=O + [CH2][N+](=O)[O-] | 82.4 |
| C-H | [CH2]CCN(C)C(=O)C[N+](=O)[O-] + [H] (hydrogen atom) | 101.9 |
| C-H | C[CH]CN(C)C(=O)C[N+](=O)[O-] + [H] (hydrogen atom) | 98.8 |
| C-H | CC[CH]N(C)C(=O)C[N+](=O)[O-] + [H] (hydrogen atom) | 95.0 |
| C-H | [CH2]N(CCC)C(=O)C[N+](=O)[O-] + [H] (hydrogen atom) | 93.7 |
| C-H | CCCN(C)C(=O)[CH][N+](=O)[O-] + [H] (hydrogen atom) | 96.7 |
| C-N | [CH2]C(=O)N(C)CCC + O=[N+][O-] | 55.0 |

O=[N+]([O-])CCCCCS:

| bond | radicals formed | bond dissociation enthalpy (kcal/mol) |
| --- | --- | --- |
| C-C | [CH2][N+](=O)[O-] + [CH2]CCCS | 90.7 |
| C-C | [CH2]C[N+](=O)[O-] + [CH2]CCS | 90.6 |
| C-C | [CH2]CC[N+](=O)[O-] + [CH2]CS | 88.6 |
| C-C | [CH2]CCC[N+](=O)[O-] + [CH2]S | 83.1 |
| C-S | [CH2]CCCC[N+](=O)[O-] + [SH] (sulfanyl radical) | 75.0 |
| C-H | O=[N+]([O-])[CH]CCCCS + [H] (hydrogen atom) | 96.5 |
| C-H | O=[N+]([O-])C[CH]CCCS + [H] (hydrogen atom) | 99.6 |
| C-H | O=[N+]([O-])CC[CH]CCS + [H] (hydrogen atom) | 99.4 |
| C-H | O=[N+]([O-])CCC[CH]CS + [H] (hydrogen atom) | 97.8 |
| C-H | O=[N+]([O-])CCCC[CH]S + [H] (hydrogen atom) | 93.8 |
| S-H | O=[N+]([O-])CCCCC[S] + [H] (hydrogen atom) | 86.7 |
| C-N | O=[N+][O-] + [CH2]CCCCS | 62.3 |

CC(C[Si](C)(C)C)c1ccc(C(N)=O)cc1P(C)C:

| bond | radicals formed | bond dissociation enthalpy (kcal/mol) |
| --- | --- | --- |
| C-C | [CH3] (methyl radical) + CP(C)c1cc(C(N)=O)ccc1[CH]C[Si](C)(C)C | 72.1 |
| C-C | C[CH]c1ccc(C(N)=O)cc1P(C)C + [CH2][Si](C)(C)C | 72.4 |
| C-Si | [CH2]C(C)c1ccc(C(N)=O)cc1P(C)C + C[Si](C)C | 89.7 |
| C-Si | CC(C[Si](C)C)c1ccc(C(N)=O)cc1P(C)C + [CH3] (methyl radical) | 92.0 |
| C-C | C[CH]C[Si](C)(C)C + CP(C)c1[c]ccc(C(N)=O)c1 | 97.1 |
| C-C | CC(C[Si](C)(C)C)c1cc[c]cc1P(C)C + N[C]=O | 101.1 |
| C-N | CC(C[Si](C)(C)C)c1ccc([C]=O)cc1P(C)C + [NH2] (amino radical) | 96.3 |
| C-P | CC(C[Si](C)(C)C)c1[c]cc(C(N)=O)cc1 + C[P]C | 82.8 |
| C-P | C[P]c1cc(C(N)=O)ccc1C(C)C[Si](C)(C)C + [CH3] (methyl radical) | 69.0 |
| C-H | [CH2]C(C[Si](C)(C)C)c1ccc(C(N)=O)cc1P(C)C + [H] (hydrogen atom) | 99.9 |
| C-H | C[C](C[Si](C)(C)C)c1ccc(C(N)=O)cc1P(C)C + [H] (hydrogen atom) | 87.5 |
| C-H | CC([CH][Si](C)(C)C)c1ccc(C(N)=O)cc1P(C)C + [H] (hydrogen atom) | 96.7 |
| C-H | [CH2][Si](C)(C)CC(C)c1ccc(C(N)=O)cc1P(C)C + [H] (hydrogen atom) | 100.1 |
| C-H | CC(C[Si](C)(C)C)c1[c]cc(C(N)=O)cc1P(C)C + [H] (hydrogen atom) | 110.4 |
| C-H | CC(C[Si](C)(C)C)c1c[c]c(C(N)=O)cc1P(C)C + [H] (hydrogen atom) | 109.0 |
| N-H | CC(C[Si](C)(C)C)c1ccc(C([NH])=O)cc1P(C)C + [H] (hydrogen atom) | 108.7 |
| C-H | CC(C[Si](C)(C)C)c1ccc(C(N)=O)[c]c1P(C)C + [H] (hydrogen atom) | 107.0 |
| C-H | [CH2]P(C)c1cc(C(N)=O)ccc1C(C)C[Si](C)(C)C + [H] (hydrogen atom) | 97.3 |